**Enthalpies of isomers, computed (isolated molecules, 298.15 K)**

C12H11N3O2 (±1.1 kJ/mol)

| isomer | relative enthalpy (kJ/mol) |
| --- | --- |
| COC(=O)c1cccc(/C=C/n2nccn2)c1 | 0 |
| COC(=O)c1cccc(/C=C\n2nccn2)c1 | 19 |

C5H7N3O4S (±2 kJ/mol)

| isomer | relative enthalpy (kJ/mol) |
| --- | --- |
| COC(=O)c1c[nH]nc1S(N)(=O)=O | 0 |
| COC(=O)CS(=O)(=O)c1ncn[nH]1 | 32 |
| COC(=O)n1ncnc1S(C)(=O)=O | 46 |

C5H9NO3S (±0.8 kJ/mol)

| isomer | relative enthalpy (kJ/mol) |
| --- | --- |
| CS(=O)(=O)/C=N/C[C@@H]1CO1 | 0 |
| CS(=O)(=O)/C=N\C[C@@H]1CO1 | 9 |

C5H6F4O (±0.8 kJ/mol)

| isomer | relative enthalpy (kJ/mol) |
| --- | --- |
| F[C@@H](CC(F)(F)F)[C@H]1CO1 | 0 |
| F[C@@H](CC(F)(F)F)[C@@H]1CO1 | 1 |

C11H22 (±0.9 kJ/mol)

| isomer | relative enthalpy (kJ/mol) |
| --- | --- |
| C[C@@H]1CCCC[C@@H]1C(C)(C)C | 0 |
| C[C@@H]1CCCC[C@H]1C(C)(C)C | 4 |

C11H8N6O4S (±4 kJ/mol)

| isomer | relative enthalpy (kJ/mol) |
| --- | --- |
| O=Cn1cnc(OCc2nnc(OC(=O)c3ccc[nH]3)s2)n1 | 0 |
| C=CN(C(=O)c1nncc(C(=O)OC)n1)C(=O)c1ncns1 | 54 |